**Bond lengths and angles, computed (gas phase, atoms numbered as in the SMILES, hydrogens last)**

CS[C@H]1CC[C@H](C)NC1

bond	length (Å)
C1-S2	1.801
S2-C3	1.808
C3-C4	1.524
C4-C5	1.526
C5-C6	1.522
C6-C7	1.515
C6-N8	1.460
N8-C9	1.458
C9-C3	1.523

angle	value (degrees)
C1-S2-C3	100.2
S2-C3-C4	108.6
S2-C3-C9	112.4
C4-C3-C9	109.5
C3-C4-C5	110.5
C4-C5-C6	111.6
C5-C6-C7	111.8
C5-C6-N8	108.2
C7-C6-N8	109.6
C6-N8-C9	111.9
N8-C9-C3	108.9

CS[C@H]1CC[C@@H](C)NC1

bond	length (Å)
C1-S2	1.801
S2-C3	1.819
C3-C4	1.528
C4-C5	1.526
C5-C6	1.528
C6-C7	1.516
C6-N8	1.464
N8-C9	1.454
C9-C3	1.531

angle	value (degrees)
C1-S2-C3	99.6
S2-C3-C4	108.8
S2-C3-C9	112.2
C4-C3-C9	109.5
C3-C4-C5	111.5
C4-C5-C6	111.1
C5-C6-C7	111.8
C5-C6-N8	112.6
C7-C6-N8	109.1
C6-N8-C9	112.3
N8-C9-C3	114.1

C=Cc1c(C)cccc1Cl

bond	length (Å)
C1=C2	1.335
C2-C3	1.474
C3:C4	1.409
C4-C5	1.505
C4:C6	1.395
C6:C7	1.387
C7:C8	1.387
C8:C9	1.386
C9-Cl10	1.737
C9:C3	1.402

angle	value (degrees)
C1-C2-C3	125.9
C2-C3-C4	123.4
C2-C3-C9	119.0
C4-C3-C9	117.6
C3-C4-C5	122.5
C3-C4-C6	119.3
C5-C4-C6	118.2
C4-C6-C7	121.7
C6-C7-C8	119.7
C7-C8-C9	118.7
C8-C9-Cl10	117.4
C8-C9-C3	122.9
Cl10-C9-C3	119.7

CO/C(CO)=N\Cc1ccc([N+](=O)[O-])cc1

bond	length (Å)
C1-O2	1.427
O2-C3	1.349
C3-C4	1.509
C4-O5	1.397
C3=N6	1.265
N6-C7	1.451
C7-C8	1.507
C8:C9	1.393
C9:C10	1.389
C10:C11	1.385
C11-N12	1.467
N12=O13	1.223
N12-O14	1.222
C11:C15	1.387
C15:C16	1.387
C16:C8	1.396

angle	value (degrees)
C1-O2-C3	118.7
O2-C3-C4	119.7
O2-C3-N6	121.7
C4-C3-N6	118.6
C3-C4-O5	110.8
C3-N6-C7	118.2
N6-C7-C8	112.0
C7-C8-C9	121.5
C7-C8-C16	119.3
C9-C8-C16	119.2
C8-C9-C10	120.7
C9-C10-C11	118.6
C10-C11-N12	119.0
C10-C11-C15	122.2

C#CC[C@H](/C=C/c1ccc(F)cc1)OC=C

bond	length (Å)
C1#C2	1.205
C2-C3	1.460
C3-C4	1.532
C4-C5	1.500
C5=C6	1.335
C6-C7	1.467
C7:C8	1.397
C8:C9	1.390
C9:C10	1.381
C10-F11	1.343
C10:C12	1.385
C12:C13	1.387
C4-O14	1.419
O14-C15	1.359
C15=C16	1.332
C13:C7	1.400

angle	value (degrees)
C1-C2-C3	178.4
C2-C3-C4	112.0
C3-C4-C5	111.5
C3-C4-O14	105.0
C5-C4-O14	113.2
C4-C5-C6	124.2
C5-C6-C7	125.9
C6-C7-C8	118.8
C6-C7-C13	123.0
C8-C7-C13	118.2
C7-C8-C9	121.5
C8-C9-C10	118.3
C9-C10-F11	119.0
C9-C10-C12	122.2

C#CC[C@H](/C=C\c1ccc(F)cc1)OC=C

bond	length (Å)
C1#C2	1.205
C2-C3	1.459
C3-C4	1.529
C4-C5	1.497
C5=C6	1.338
C6-C7	1.472
C7:C8	1.398
C8:C9	1.391
C9:C10	1.382
C10-F11	1.343
C10:C12	1.384
C12:C13	1.388
C4-O14	1.429
O14-C15	1.358
C15=C16	1.333
C13:C7	1.400

angle	value (degrees)
C1-C2-C3	179.7
C2-C3-C4	113.2
C3-C4-C5	112.4
C3-C4-O14	103.6
C5-C4-O14	109.4
C4-C5-C6	128.0
C5-C6-C7	127.6
C6-C7-C8	122.9
C6-C7-C13	118.7
C8-C7-C13	118.5
C7-C8-C9	121.0
C8-C9-C10	118.7
C9-C10-F11	119.0
C9-C10-C12	122.2